## Computed reaction enthalpies from bond strengths (isolated molecules, 298.15 K, bond dissociation enthalpies in kJ/mol, machine-learned potential, ±2 kJ/mol)

Cc1cc2cccc(C#N)c2[nH]1 + hydrogen sulfide (S) → methanethiol (CS) + N#Cc1cccc2cc[nH]c12
Broken: C-C in Cc1cc2cccc(C#N)c2[nH]1 470.2, S-H in hydrogen sulfide (S) 380.5
Formed: C-S in methanethiol (CS) 311.1, C-H in N#Cc1cccc2cc[nH]c12 500.9
ΔH = 850.7 - 812.0 = 38.7 kJ/mol